Bond strengths of CCc1ccnc(Br)c1 (calculated, isolated molecules, 298.15 K, from a machine-learned potential, ±0.02 eV):

bond	radicals formed	bond dissociation enthalpy (eV)
C-Br	CCc1c[c]ncc1 + bromine atom, [Br]	3.374
C-C	methyl radical, [CH3] + [CH2]c1ccnc(Br)c1	3.426
C-H	C[CH]c1ccnc(Br)c1 + hydrogen atom, [H]	3.826
C-H	[CH2]Cc1ccnc(Br)c1 + hydrogen atom, [H]	4.426
C-C	ethyl radical, [CH2]C + Brc1c[c]ccn1	4.467
C-H	CCc1c[c]nc(Br)c1 + hydrogen atom, [H]	4.696
C-H	CCc1[c]cnc(Br)c1 + hydrogen atom, [H]	4.944
C-H	CCc1[c]c(Br)ncc1 + hydrogen atom, [H]	4.952